Deprotonation enthalpies (calculated, isolated molecules, 298.15 K, from a machine-learned potential, ±1.9 kJ/mol):

CSCC(C)(C)C(C)=O:

| ion formed | atom | deprotonation enthalpy (kJ/mol) |
| --- | --- | --- |
| [CH2-]C(=O)C(C)(C)CSC | C | 1508 |

O=C1CCCN1O:

| ion formed | atom | deprotonation enthalpy (kJ/mol) |
| --- | --- | --- |
| O=C1CCCN1[O-] | O | 1495 |
| O=C1[CH-]CCN1O | C | 1524 |

NC(=O)CC(O)CCl:

| ion formed | atom | deprotonation enthalpy (kJ/mol) |
| --- | --- | --- |
| [NH-]C(=O)CC(O)CCl | N | 1452 |
| NC(=O)CC([O-])CCl | O | 1456 |
| NC(=O)[CH-]C(O)CCl | C | 1506 |

C#CCCC=NO:

| ion formed | atom | deprotonation enthalpy (kJ/mol) |
| --- | --- | --- |
| C#CCCC=N[O-] | O | 1501 |
| [C-]#CCCC=NO | C | 1573 |

O=C=C(O)CCCO:

| ion formed | atom | deprotonation enthalpy (kJ/mol) |
| --- | --- | --- |
| O=C=C([O-])CCCO | O | 1483 |